Isomers of C9H14O4, computed (isolated molecules, 298.15 K, from a machine-learned potential, ±0.2 kcal/mol):

| isomer | enthalpy above the lowest of these (kcal/mol) |
| --- | --- |
| COC(=O)[C@H]1CC[C@@H](C(=O)O)CC1 | 0.9 |
| COC(=O)[C@H]1CC[C@H](C(=O)O)CC1 | 0.0 |